Calculated bond strengths (gas phase, 298.15 K, ±0.02 eV):

COCNCOC(C)=O:

bond: radicals formed | bond dissociation enthalpy (eV)
- N-H: COC[N]COC(C)=O + [H] (hydrogen atom) | 4.373
- C-O: COCNC[O] + C[C]=O (acetyl radical) | 4.358
- C-H: [CH2]C(=O)OCNCOC + [H] (hydrogen atom) | 4.283
- C-H: COCN[CH]OC(C)=O + [H] (hydrogen atom) | 4.255
- C-H: [CH2]OCNCOC(C)=O + [H] (hydrogen atom) | 4.168
- C-H: CO[CH]NCOC(C)=O + [H] (hydrogen atom) | 4.090
- C-C: COCNCO[C]=O + [CH3] (methyl radical) | 4.080
- C-N: COC[NH] + [CH2]OC(C)=O | 3.870
- C-O: [CH2]NCOC + CC([O])=O | 3.817
- C-N: [CH2]OC + CC(=O)OC[NH] | 3.807
- C-O: [CH3] (methyl radical) + CC(=O)OCNC[O] | 3.594
- C-O: C[O] (methoxy radical) + [CH2]NCOC(C)=O | 3.592

[N-]=[N+]=NC(=O)c1ccc(Br)cc1:

- C-H: [N-]=[N+]=NC(=O)c1c[c]c(Br)cc1 + [H] (hydrogen atom) | 4.964
- C-H: [N-]=[N+]=NC(=O)c1[c]cc(Br)cc1 + [H] (hydrogen atom) | 4.932
- C-C: [N-]=[N+]=N[C]=O + Brc1cc[c]cc1 | 4.547
- C-Br: [N-]=[N+]=NC(=O)c1cc[c]cc1 + [Br] (bromine atom) | 3.555
- C-N: [N]=[N+]=[N-] + O=[C]c1ccc(Br)cc1 | 3.437

O=C(O)C1CCN(Cc2ccccc2)CC1:

- C-H: O=C(O)C1CCN(Cc2cc[c]cc2)CC1 + [H] (hydrogen atom) | 4.891
- C-H: O=C(O)C1CCN(Cc2[c]cccc2)CC1 + [H] (hydrogen atom) | 4.885
- C-H: O=C(O)C1CCN(Cc2c[c]ccc2)CC1 + [H] (hydrogen atom) | 4.875
- C-O: O=[C]C1CCN(Cc2ccccc2)CC1 + [OH] (hydroxyl radical) | 4.735
- O-H: [O]C(=O)C1CCN(Cc2ccccc2)CC1 + [H] (hydrogen atom) | 4.735
- C-H: O=C(O)C1[CH]CN(Cc2ccccc2)CC1 + [H] (hydrogen atom) | 4.382
- C-C: [CH2]N1CCC(C(=O)O)CC1 + [c]1ccccc1 (phenyl radical) | 4.145
- C-H: O=C(O)C1C[CH]N(Cc2ccccc2)CC1 + [H] (hydrogen atom) | 4.003
- C-C: O=[C]O + [CH]1CCN(Cc2ccccc2)CC1 | 3.994
- C-H: O=C(O)[C]1CCN(Cc2ccccc2)CC1 + [H] (hydrogen atom) | 3.942
- C-H: O=C(O)C1CCN([CH]c2ccccc2)CC1 + [H] (hydrogen atom) | 3.674
- C-N: O=C(O)C1CC[N]CC1 + [CH2]c1ccccc1 (benzyl radical) | 3.053

COCc1nnco1:

- C-H: COCc1nn[c]o1 + [H] (hydrogen atom) | 5.239
- C-C: [CH2]OC + [c]1nnco1 | 4.749
- C-H: [CH2]OCc1nnco1 + [H] (hydrogen atom) | 4.212
- C-H: CO[CH]c1nnco1 + [H] (hydrogen atom) | 3.714
- C-O: [CH3] (methyl radical) + [O]Cc1nnco1 | 3.704
- C-O: C[O] (methoxy radical) + [CH2]c1nnco1 | 3.172

CC(=O)C[Si](C)(C#Cc1ncco1)CC(C)c1ncncn1:

- C-C: [C]#C[Si](C)(CC(C)=O)CC(C)c1ncncn1 + [c]1ncco1 | 6.266
- C-Si: CC(=O)C[Si](C)CC(C)c1ncncn1 + [C]#Cc1ncco1 | 5.870
- C-H: CC(=O)C[Si](C)(C#Cc1nc[c]o1)CC(C)c1ncncn1 + [H] (hydrogen atom) | 5.262
- C-H: CC(=O)C[Si](C)(C#Cc1n[c]co1)CC(C)c1ncncn1 + [H] (hydrogen atom) | 5.169
- C-H: CC(=O)C[Si](C)(C#Cc1ncco1)CC(C)c1n[c]ncn1 + [H] (hydrogen atom) | 4.688
- C-C: C[CH]C[Si](C)(C#Cc1ncco1)CC(C)=O + [c]1ncncn1 | 4.444
- C-H: [CH2]C(C[Si](C)(C#Cc1ncco1)CC(C)=O)c1ncncn1 + [H] (hydrogen atom) | 4.437
- C-H: [CH2][Si](C#Cc1ncco1)(CC(C)=O)CC(C)c1ncncn1 + [H] (hydrogen atom) | 4.417
- C-H: CC(=O)[CH][Si](C)(C#Cc1ncco1)CC(C)c1ncncn1 + [H] (hydrogen atom) | 4.283
- C-H: CC(=O)C[Si](C)(C#Cc1ncco1)[CH]C(C)c1ncncn1 + [H] (hydrogen atom) | 4.278
- C-H: [CH2]C(=O)C[Si](C)(C#Cc1ncco1)CC(C)c1ncncn1 + [H] (hydrogen atom) | 4.201
- C-Si: CC(=O)C[Si](C#Cc1ncco1)CC(C)c1ncncn1 + [CH3] (methyl radical) | 4.037
- C-Si: CC(=O)C[Si](C)C#Cc1ncco1 + [CH2]C(C)c1ncncn1 | 4.036
- C-Si: [CH2]C(C)=O + CC(C[Si](C)C#Cc1ncco1)c1ncncn1 | 3.794
- C-H: C[C](C[Si](C)(C#Cc1ncco1)CC(C)=O)c1ncncn1 + [H] (hydrogen atom) | 3.713
- C-C: C[C]=O (acetyl radical) + [CH2][Si](C)(C#Cc1ncco1)CC(C)c1ncncn1 | 3.696
- C-C: [CH3] (methyl radical) + CC(C[Si](C)(C#Cc1ncco1)C[C]=O)c1ncncn1 | 3.678
- C-C: [CH2][Si](C)(C#Cc1ncco1)CC(C)=O + C[CH]c1ncncn1 | 3.433
- C-C: CC(=O)C[Si](C)(C#Cc1ncco1)C[CH]c1ncncn1 + [CH3] (methyl radical) | 3.386

Nc1ccc(C=CF)cc1:

- C-F: [CH]=Cc1ccc(N)cc1 + [F] (fluorine atom) | 5.358
- C-C: Nc1cc[c]cc1 + [CH]=CF | 5.234
- C-H: Nc1ccc(C=[C]F)cc1 + [H] (hydrogen atom) | 4.912
- C-H: Nc1[c]cc(C=CF)cc1 + [H] (hydrogen atom) | 4.906
- C-H: Nc1c[c]c(C=CF)cc1 + [H] (hydrogen atom) | 4.884
- C-H: Nc1ccc([C]=CF)cc1 + [H] (hydrogen atom) | 4.555
- C-N: [NH2] (amino radical) + FC=Cc1cc[c]cc1 | 4.541
- N-H: [NH]c1ccc(C=CF)cc1 + [H] (hydrogen atom) | 3.873